## Effects of one substituent (computed, isolated molecules, 298.15 K, from a machine-learned potential, ±1.9 kJ/mol)

### Bond dissociation enthalpy

| substituent | molecule | product | bond dissociation enthalpy (kJ/mol) |
| --- | --- | --- | --- |
| diazomethyl | CC(=O)CC(=O)CC=[N+]=[N-] | CC(=O)C[C]=O + [CH2]C=[N+]=[N-] | 274.1 |
| phenyl | CC(=O)CC(=O)Cc1ccccc1 | CC(=O)C[C]=O + [CH2]c1ccccc1 | 305.1 |
| cyano | CC(=O)CC(=O)CC#N | CC(=O)C[C]=O + [CH2]C#N | 320.9 |
| methylthio | CSCC(=O)CC(C)=O | [CH2]SC + CC(=O)C[C]=O | 324.6 |
| amino | CC(=O)CC(=O)CN | CC(=O)C[C]=O + [CH2]N | 327.5 |
| acetyl | CC(=O)CC(=O)CC(C)=O | [CH2]C(C)=O + CC(=O)C[C]=O | 331.2 |
| carboxy | CC(=O)CC(=O)CC(=O)O | CC(=O)C[C]=O + [CH2]C(=O)O | 335.6 |
| methoxycarbonyl | COC(=O)CC(=O)CC(C)=O | [CH2]C(=O)OC + CC(=O)C[C]=O | 337.2 |
| methoxy | COCC(=O)CC(C)=O | [CH2]OC + CC(=O)C[C]=O | 338.1 |
| cyclopropyl | CC(=O)CC(=O)CC1CC1 | CC(=O)C[C]=O + [CH2]C1CC1 | 343.5 |
| bromo | CC(=O)CC(=O)CBr | CC(=O)C[C]=O + [CH2]Br | 344.2 |
| acetoxy | CC(=O)CC(=O)COC(C)=O | CC(=O)C[C]=O + [CH2]OC(C)=O | 349.7 |
| fluoro | CC(=O)CC(=O)CF | CC(=O)C[C]=O + [CH2]F | 352.5 |
| tert-butyl | CC(=O)CC(=O)CC(C)(C)C | CC(=O)C[C]=O + [CH2]C(C)(C)C | 355.0 |
| trifluoromethyl | CC(=O)CC(=O)CC(F)(F)F | CC(=O)C[C]=O + [CH2]C(F)(F)F | 355.2 |
| methyl | CCC(=O)CC(C)=O | [CH2]C + CC(=O)C[C]=O | 355.4 |
| isopropyl | CC(=O)CC(=O)CC(C)C | CC(=O)C[C]=O + [CH2]C(C)C | 357.7 |
| aminomethyl | CC(=O)CC(=O)CCN | CC(=O)C[C]=O + [CH2]CN | 361.6 |
| methylsulfonyl | CC(=O)CC(=O)CS(C)(=O)=O | CC(=O)C[C]=O + [CH2]S(C)(=O)=O | 365.0 |
| phosphono | CC(=O)CC(=O)CP(=O)(O)O | CC(=O)C[C]=O + [CH2]P(=O)(O)O | 373.3 |

| substituent | molecule | product | bond dissociation enthalpy (kJ/mol) |
| --- | --- | --- | --- |
| 2-furyl | CC=C=Cc1ccco1 | C[C]=C=Cc1ccco1 + [H] | 329.3 |
| 4-cyanophenyl | CC=C=Cc1ccc(C#N)cc1 | C[C]=C=Cc1ccc(C#N)cc1 + [H] | 338.1 |
| 4-chlorophenyl | CC=C=Cc1ccc(Cl)cc1 | C[C]=C=Cc1ccc(Cl)cc1 + [H] | 338.8 |
| 4-pyridyl | CC=C=Cc1ccncc1 | C[C]=C=Cc1ccncc1 + [H] | 341.8 |
| cyano | CC=C=CC#N | C[C]=C=CC#N + [H] | 352.5 |
| phenoxy | CC=C=COc1ccccc1 | C[C]=C=COc1ccccc1 + [H] | 355.3 |
| cyclopropyl | CC=C=CC1CC1 | C[C]=C=CC1CC1 + [H] | 356.6 |
| methoxycarbonyl | CC=C=CC(=O)OC | C[C]=C=CC(=O)OC + [H] | 358.1 |
| chloro | CC=C=CCl | C[C]=C=CCl + [H] | 358.2 |
| oxiranyl | CC=C=CC1CO1 | C[C]=C=CC1CO1 + [H] | 361.0 |
| carboxymethyl | CC=C=CCC(=O)O | C[C]=C=CCC(=O)O + [H] | 363.1 |
| 2-hydroxyethyl | CC=C=CCCO | C[C]=C=CCCO + [H] | 363.1 |
| methyl | CC=C=CC | C[C]=C=CC + [H] | 364.1 |
| hydroxymethyl | CC=C=CCO | C[C]=C=CCO + [H] | 365.6 |
| aminomethyl | CC=C=CCN | C[C]=C=CCN + [H] | 365.8 |
| cyanomethyl | CC=C=CCC#N | C[C]=C=CCC#N + [H] | 365.8 |
| H | C=C=CC | C=C=[C]C + [H] | 366.0 |
| methoxymethyl | CC=C=CCOC | C[C]=C=CCOC + [H] | 366.2 |
| isopropyl | CC=C=CC(C)C | C[C]=C=CC(C)C + [H] | 366.9 |
| difluoromethyl | CC=C=CC(F)F | C[C]=C=CC(F)F + [H] | 368.0 |

### Deprotonation enthalpy

| substituent | molecule | product | deprotonation enthalpy (kJ/mol) |
| --- | --- | --- | --- |
| nitro | NC(CO)C[N+](=O)[O-] | NC([CH-][N+](=O)[O-])CO | 1443.6 |
| formyl | NC(CO)CC=O | NC([CH-]C=O)CO | 1469.8 |
| acetyl | CC(=O)CC(N)CO | CC(=O)[CH-]C(N)CO | 1481.6 |
| methylsulfonyl | CS(=O)(=O)CC(N)CO | CS(=O)(=O)[CH-]C(N)CO | 1495.3 |
| carboxy | NC(CO)CC(=O)O | NC([CH-]C(=O)O)CO | 1500.1 |
| methoxycarbonyl | COC(=O)CC(N)CO | COC(=O)[CH-]C(N)CO | 1512.7 |
| carbamoyl | NC(=O)CC(N)CO | NC(=O)[CH-]C(N)CO | 1519.5 |
| cyano | N#CCC(N)CO | N#C[CH-]C(N)CO | 1522.0 |